Geometry and vibrations, computed (isolated molecules, Å, at the energy minimum)

**CC(C)[C@@H]1NC[C@@H]2[C@H]1C[C@](C[C@H](O)Br)(C(F)(F)F)[C@H]2C, C14H23BrF3NO**

Vibrational wavenumbers, cm⁻¹: 21, 34, 49, 58, 72, 90, 123, 126, 137, 180, 191, 222, 232, 241, 254, 272, 277, 293, 305, 316, 334, 343, 359, 364, 393, 418, 422, 434, 512, 526, 577, 586, 600, 616, 640, 684, 722, 750, 771, 793, 822, 845, 876, 905, 924, 931, 932, 969, 976, 999, 1008, 1025, 1039, 1060, 1063, 1068, 1088, 1089, 1116, 1131, 1158, 1162, 1170, 1185, 1189, 1210, 1215, 1219, 1237, 1252, 1271, 1280, 1288, 1300, 1307, 1319, 1326, 1343, 1353, 1358, 1366, 1374, 1376, 1389, 1397, 1405, 1407, 1421, 1422, 1451, 1466, 1482, 1493, 1500, 1501, 1510, 1510, 1511, 1514, 1529, 3009, 3022, 3030, 3031, 3035, 3040, 3044, 3047, 3060, 3070, 3083, 3101, 3103, 3105, 3108, 3113, 3117, 3118, 3118, 3130, 3142, 3533, 3824
Zero-point energy: 9.940 eV
Entropy at 298.15 K (vibrations below 60 cm^-1 counted as 60): 619.1 J/(mol K)
Rotational constants (GHz): 0.314, 0.217, 0.155

43
CC(C)[C@@H]1NC[C@@H]2[C@H]1C[C@](C[C@H](O)Br)(C(F)(F)F)[C@H]2C C14H23BrF3NO
C -1.1762 -2.8267 -1.9128
C 0.1005 -2.1209 -2.3559
C 1.0419 -3.1116 -3.0279
C 0.8225 -1.3821 -1.2233
N 1.1771 -2.2723 -0.1029
C 0.1341 -2.1249 0.9180
C -0.4139 -0.6951 0.7999
C -0.0011 -0.2246 -0.6173
C 0.8176 1.0555 -0.3933
C 0.3496 1.6046 0.9627
C -1.0092 2.3213 0.9263
C -1.1978 3.4392 -0.0852
O -2.1199 4.3245 0.4399
Br -1.8834 2.7343 -1.8217
C 1.4081 2.5270 1.5486
F 2.5743 1.8999 1.7484
F 1.0444 3.0464 2.7295
F 1.6744 3.5693 0.7399
C 0.2382 0.2920 1.7802
C -0.4696 0.3554 3.1240
H -1.7007 -3.2300 -2.7788
H -0.9389 -3.6603 -1.2519
H -1.8613 -2.1555 -1.3928
H -0.1731 -1.3506 -3.0852
H 0.5415 -3.6335 -3.8437
H 1.9191 -2.6081 -3.4362
H 1.3816 -3.8504 -2.3025
H 1.7507 -0.9934 -1.6500
H 2.0631 -1.9768 0.2843
H 0.5474 -2.3338 1.9055
H -0.6560 -2.8511 0.7357
H -1.4979 -0.6820 0.9316
H -0.8707 -0.0013 -1.2345
H 1.8759 0.7981 -0.3032
H 0.7210 1.7677 -1.2104
H -1.1909 2.7771 1.8996
H -1.7974 1.5854 0.7748
H -0.2755 3.9249 -0.3851
H -2.2543 5.0413 -0.1857
H 1.2660 -0.0475 1.9447
H -0.4755 -0.6358 3.5783
H -1.5077 0.6683 3.0125
H 0.0221 1.0364 3.8159

**CC(C)[C@@H]1NC[C@H]2CCCC[C@@H]2S1, C11H21NS**

Vibrational wavenumbers, cm⁻¹: 56, 67, 116, 147, 171, 216, 235, 250, 260, 293, 315, 329, 340, 371, 386, 412, 434, 468, 517, 555, 610, 718, 760, 814, 830, 839, 860, 878, 886, 932, 944, 965, 976, 982, 1008, 1034, 1067, 1068, 1098, 1110, 1126, 1132, 1153, 1165, 1186, 1212, 1222, 1234, 1244, 1274, 1296, 1300, 1312, 1333, 1352, 1369, 1371, 1375, 1377, 1385, 1389, 1395, 1398, 1404, 1421, 1483, 1490, 1491, 1494, 1495, 1500, 1504, 1507, 1515, 1524, 2991, 3000, 3009, 3019, 3020, 3024, 3027, 3030, 3032, 3035, 3038, 3062, 3075, 3076, 3078, 3084, 3106, 3108, 3119, 3122, 3511
Zero-point energy: 8.450 eV
Entropy at 298.15 K (vibrations below 60 cm^-1 counted as 60): 470.7 J/(mol K)
Rotational constants (GHz): 1.621, 0.400, 0.352

34
CC(C)[C@@H]1NC[C@H]2CCCC[C@@H]2S1 C11H21NS
C -1.5405 0.0955 3.8124
C -1.2637 -0.9019 2.6931
C -2.5628 -1.5251 2.1930
C -0.4636 -0.2304 1.5751
N -1.2357 0.7610 0.8696
C -0.4605 1.4985 -0.1195
C 0.1714 0.6557 -1.2260
C 0.9309 1.5459 -2.2082
C 1.5827 0.7335 -3.3212
C 2.5010 -0.3382 -2.7447
C 1.7481 -1.2357 -1.7680
C 1.1062 -0.4100 -0.6604
S 0.2426 -1.5280 0.4786
H -2.1420 0.9238 3.4405
H -0.6129 0.5034 4.2151
H -2.0804 -0.3865 4.6275
H -0.6292 -1.7006 3.0866
H -3.2722 -0.7531 1.8903
H -2.3928 -2.1922 1.3486
H -3.0317 -2.0996 2.9909
H 0.3926 0.2846 2.0192
H -2.0180 0.3080 0.4118
H -1.1092 2.2547 -0.5649
H 0.3318 2.0335 0.4140
H -0.6297 0.1373 -1.7673
H 0.2485 2.2903 -2.6251
H 1.7042 2.0976 -1.6624
H 0.8027 0.2542 -3.9198
H 2.1400 1.3892 -3.9918
H 3.3331 0.1434 -2.2227
H 2.9344 -0.9398 -3.5447
H 2.4154 -1.9801 -1.3305
H 0.9619 -1.7804 -2.2990
H 1.8973 0.0917 -0.0900